Computed electron affinities of radicals (isolated molecules, 298.15 K, machine-learned potential, ±0.5 kcal/mol)

| radical | anion | electron affinity (kcal/mol) |
| --- | --- | --- |
| COC(=O)N(C([O])=O)C(C)C | COC(=O)N(C(=O)[O-])C(C)C | 86.7 |
| COC(=O)N([CH]C#N)C(=O)O | COC(=O)N([CH-]C#N)C(=O)O | 47.9 |
| COC(=O)N(CC#N)C([O])=O | COC(=O)N(CC#N)C(=O)[O-] | 99.5 |